Relaxed molecules, computed positions (pm). Atoms in the order of the SMILES, hydrogens last

**C[C@H](N)c1ccco1**

atom x y z
C1 -71.1 173.2 -101.6
C2 5.3 42.8 -114.3
N3 -68.4 -47.9 -203.0
C4 33.6 -16.2 20.1
C5 -1.9 15.3 147.3
C6 54.9 -85.7 231.7
C7 120.4 -170.7 149.3
O8 108.9 -130.2 20.0
H9 -168.2 156.1 -54.9
H10 -87.9 214.9 -200.5
H11 -16.3 245.3 -41.1
H12 101.0 62.5 -163.1
H13 -157.3 -70.9 -160.1
H14 -17.8 -135.1 -211.9
H15 -60.9 100.0 177.6
H16 47.9 -93.5 338.7
H17 177.7 -260.1 165.6

**C=C/C=C(\CCl)C(=O)C(F)(F)F**

atom x y z
C1 -286.9 33.2 -107.7
C2 -179.1 -39.7 -75.6
C3 -62.5 20.4 -14.6
C4 49.4 -46.3 21.2
C5 64.4 -194.2 5.2
Cl6 117.4 -235.3 -161.3
C7 167.8 22.0 76.6
O8 268.3 -36.5 109.5
C9 165.6 176.0 94.0
F10 280.2 219.2 142.4
F11 143.8 237.5 -22.7
F12 68.3 212.9 178.3
H13 -290.1 139.5 -88.0
H14 -373.3 -11.8 -154.3
H15 -177.4 -145.6 -97.6
H16 -68.2 127.4 0.6
H17 141.1 -231.9 71.9
H18 -28.9 -246.6 22.1

**S[C@H]1CC[C@@H]1Cl**

atom x y z
S1 -125.9 -175.4 -110.2
C2 -26.8 -31.3 -69.1
C3 -94.7 75.8 19.0
C4 42.5 99.2 86.7
C5 81.5 -41.2 39.1
Cl6 248.0 -70.0 -14.6
H7 -34.3 -236.0 -186.6
H8 14.5 13.8 -159.0
H9 -141.1 159.2 -32.5
H10 -166.1 30.7 87.7
H11 45.2 118.0 193.6
H12 100.1 175.0 34.1
H13 57.3 -118.0 112.1

**C1C[C@H]([C@@H]2CO2)N=N1**

atom x y z
C1 -196.9 6.3 -24.0
C2 -66.6 -30.1 -94.3
C3 28.7 76.4 -41.1
C4 120.2 32.2 70.1
C5 187.3 -97.3 70.3
O6 72.4 -74.3 152.7
N7 -60.3 182.1 16.7
N8 -177.7 144.5 26.3
H9 -217.4 -55.7 63.3
H10 -284.8 5.5 -88.0
H11 -76.4 -22.0 -202.2
H12 -34.6 -130.8 -69.3
H13 88.7 124.5 -118.3
H14 165.7 113.5 125.5
H15 280.3 -108.7 124.2
H16 171.3 -165.9 -12.0